# Effects of one substituent (calculated, gas phase, 298.15 K, ±0.5 kcal/mol)

## Bond dissociation enthalpy

substituent      molecule              product                       bond dissociation enthalpy (kcal/mol)
bromo            CSCC(N)CBr            [CH2]SC + N[CH]CBr            70.5
methylsulfonyl   CSCC(N)CS(C)(=O)=O    [CH2]SC + CS(=O)(=O)C[CH]N    72.2
nitro            CSCC(N)C[N+](=O)[O-]  [CH2]SC + N[CH]C[N+](=O)[O-]  72.8
methylthio       CSCC(N)CSC            [CH2]SC + CSC[CH]N            73.3
chloro           CSCC(N)CCl            [CH2]SC + N[CH]CCl            73.5
acetoxy          CSCC(N)COC(C)=O       [CH2]SC + CC(=O)OC[CH]N       73.5
dimethylamino    CSCC(N)CN(C)C         [CH2]SC + CN(C)C[CH]N         73.8
tert-butyl       CSCC(N)CC(C)(C)C      [CH2]SC + CC(C)(C)C[CH]N      74.4
trifluoromethyl  CSCC(N)CC(F)(F)F      [CH2]SC + N[CH]CC(F)(F)F      74.4
fluoro           CSCC(N)CF             [CH2]SC + N[CH]CF             74.7
amino            CSCC(N)CN             [CH2]SC + N[CH]CN             74.9
mercapto         CSCC(N)CS             [CH2]SC + N[CH]CS             74.9
acetamido        CSCC(N)CNC(C)=O       [CH2]SC + CC(=O)NC[CH]N       75.3
vinyl            C=CCC(N)CSC           C=CC[CH]N + [CH2]SC           75.4
benzyl           CSCC(N)CCc1ccccc1     [CH2]SC + N[CH]CCc1ccccc1     75.7
methoxy          COCC(N)CSC            COC[CH]N + [CH2]SC            75.8
formyl           CSCC(N)CC=O           [CH2]SC + N[CH]CC=O           76.0
cyclopropyl      CSCC(N)CC1CC1         [CH2]SC + N[CH]CC1CC1         76.1
isopropyl        CSCC(N)CC(C)C         [CH2]SC + CC(C)C[CH]N         76.1
ethyl            CCCC(N)CSC            CCC[CH]N + [CH2]SC            76.1
H                CSCC(C)N              [CH2]SC + C[CH]N              76.2
phenyl           CSCC(N)Cc1ccccc1      [CH2]SC + N[CH]Cc1ccccc1      76.2
carboxy          CSCC(N)CC(=O)O        [CH2]SC + N[CH]CC(=O)O        76.2
acetyl           CSCC(N)CC(C)=O        [CH2]SC + CC(=O)C[CH]N        76.2
methoxycarbonyl  COC(=O)CC(N)CSC       COC(=O)C[CH]N + [CH2]SC       76.3
cyano            CSCC(N)CC#N           [CH2]SC + N#CC[CH]N           76.4
carbamoyl        CSCC(N)CC(N)=O        [CH2]SC + N[CH]CC(N)=O        76.6
ethynyl          C#CCC(N)CSC           C#CC[CH]N + [CH2]SC           76.6
methyl           CCC(N)CSC             CC[CH]N + [CH2]SC             76.6
aminomethyl      CSCC(N)CCN            [CH2]SC + N[CH]CCN            76.7
hydroxymethyl    CSCC(N)CCO            [CH2]SC + N[CH]CCO            76.9
hydroxy          CSCC(N)CO             [CH2]SC + N[CH]CO             77.2

substituent             molecule                  product                           bond dissociation enthalpy (kcal/mol)
tert-butyl              CC(C)CC(O)CC(C)(C)C       CC(C)CC([O])CC(C)(C)C + [H]       104.5
benzyl                  CC(C)CC(O)CCc1ccccc1      CC(C)CC([O])CCc1ccccc1 + [H]      105.1
ethyl                   CCCC(O)CC(C)C             CCCC([O])CC(C)C + [H]             105.3
isopropyl               CC(C)CC(O)CC(C)C          CC(C)CC([O])CC(C)C + [H]          105.7
methyl                  CCC(O)CC(C)C              CCC([O])CC(C)C + [H]              105.8
H                       CC(C)CC(C)O               CC(C)CC(C)[O] + [H]               106.0
acetamido               CC(=O)NCC(O)CC(C)C        CC(=O)NCC([O])CC(C)C + [H]        106.0
hydroxy                 CC(C)CC(O)CO              CC(C)CC([O])CO + [H]              106.1
vinyl                   C=CCC(O)CC(C)C            C=CCC([O])CC(C)C + [H]            106.2
hydroxymethyl           CC(C)CC(O)CCO             CC(C)CC([O])CCO + [H]             106.3
carboxy                 CC(C)CC(O)CC(=O)O         CC(C)CC([O])CC(=O)O + [H]         106.4
aminomethyl             CC(C)CC(O)CCN             CC(C)CC([O])CCN + [H]             106.6
cyclopropyl             CC(C)CC(O)CC1CC1          CC(C)CC([O])CC1CC1 + [H]          106.7
bromo                   CC(C)CC(O)CBr             CC(C)CC([O])CBr + [H]             106.8
trifluoromethyl         CC(C)CC(O)CC(F)(F)F       CC(C)CC([O])CC(F)(F)F + [H]       106.9
dimethylamino           CC(C)CC(O)CN(C)C          CC(C)CC([O])CN(C)C + [H]          107.1
cyano                   CC(C)CC(O)CC#N            CC(C)CC([O])CC#N + [H]            107.1
ethynyl                 C#CCC(O)CC(C)C            C#CCC([O])CC(C)C + [H]            107.2
phenyl                  CC(C)CC(O)Cc1ccccc1       CC(C)CC([O])Cc1ccccc1 + [H]       107.2
nitroamino              CC(C)CC(O)CN[N+](=O)[O-]  CC(C)CC([O])CN[N+](=O)[O-] + [H]  107.2
acetoxy                 CC(=O)OCC(O)CC(C)C        CC(=O)OCC([O])CC(C)C + [H]        107.5
carbamoyl               CC(C)CC(O)CC(N)=O         CC(C)CC([O])CC(N)=O + [H]         107.5
mercapto                CC(C)CC(O)CS              CC(C)CC([O])CS + [H]              107.7
chloro                  CC(C)CC(O)CCl             CC(C)CC([O])CCl + [H]             107.8
methoxy                 COCC(O)CC(C)C             COCC([O])CC(C)C + [H]             107.8
acetyl                  CC(=O)CC(O)CC(C)C         CC(=O)CC([O])CC(C)C + [H]         108.1
fluoro                  CC(C)CC(O)CF              CC(C)CC([O])CF + [H]              108.2
methylthio              CSCC(O)CC(C)C             CSCC([O])CC(C)C + [H]             108.2
methylsulfonyl          CC(C)CC(O)CS(C)(=O)=O     CC(C)CC([O])CS(C)(=O)=O + [H]     108.3
amino                   CC(C)CC(O)CN              CC(C)CC([O])CN + [H]              108.4
nitro                   CC(C)CC(O)C[N+](=O)[O-]   CC(C)CC([O])C[N+](=O)[O-] + [H]   108.5
methoxycarbonyl         COC(=O)CC(O)CC(C)C        COC(=O)CC([O])CC(C)C + [H]        109.1
formyl                  CC(C)CC(O)CC=O            CC(C)CC([O])CC=O + [H]            109.1
dimethoxyphosphoryloxy  COP(=O)(OC)OCC(O)CC(C)C   COP(=O)(OC)OCC([O])CC(C)C + [H]   109.2

## Hydrogenation of the C=O bond with [H][H]

substituent     molecule                        product                        reaction enthalpy (kcal/mol)
bromo           N#Cc1ccc(C(O)CC(=O)CBr)cc1      N#Cc1ccc(C(O)CC(O)CBr)cc1      -17.7
fluoro          N#Cc1ccc(C(O)CC(=O)CF)cc1       N#Cc1ccc(C(O)CC(O)CF)cc1       -17.6
mercapto        N#Cc1ccc(C(O)CC(=O)CS)cc1       N#Cc1ccc(C(O)CC(O)CS)cc1       -15.3
difluoromethyl  N#Cc1ccc(C(O)CC(=O)CC(F)F)cc1   N#Cc1ccc(C(O)CC(O)CC(F)F)cc1   -15.0
isopropenyl     C=C(C)CC(=O)CC(O)c1ccc(C#N)cc1  C=C(C)CC(O)CC(O)c1ccc(C#N)cc1  -14.0
H               CC(=O)CC(O)c1ccc(C#N)cc1        CC(O)CC(O)c1ccc(C#N)cc1        -13.7
aminomethyl     N#Cc1ccc(C(O)CC(=O)CCN)cc1      N#Cc1ccc(C(O)CC(O)CCN)cc1      -13.5